Bond dissociation enthalpy by substituent, computed (isolated molecules, 298.15 K, machine-learned potential, ±0.02 eV)

substituent: molecule | product | bond dissociation enthalpy (eV)
- fluoro: N=C(CF)OCOC(F)(F)F | N=C(CF)O[CH]OC(F)(F)F + [H] | 4.189
- H: CC(=N)OCOC(F)(F)F | CC(=N)O[CH]OC(F)(F)F + [H] | 4.350
- ethyl: CCCC(=N)OCOC(F)(F)F | CCCC(=N)O[CH]OC(F)(F)F + [H] | 4.377
- 4-pyridyl: N=C(Cc1ccncc1)OCOC(F)(F)F | N=C(Cc1ccncc1)O[CH]OC(F)(F)F + [H] | 4.387
- carbamoyl: N=C(CC(N)=O)OCOC(F)(F)F | N=C(CC(N)=O)O[CH]OC(F)(F)F + [H] | 4.392
- chloro: N=C(CCl)OCOC(F)(F)F | N=C(CCl)O[CH]OC(F)(F)F + [H] | 4.392
- trifluoromethyl: N=C(CC(F)(F)F)OCOC(F)(F)F | N=C(CC(F)(F)F)O[CH]OC(F)(F)F + [H] | 4.392
- difluoromethyl: N=C(CC(F)F)OCOC(F)(F)F | N=C(CC(F)F)O[CH]OC(F)(F)F + [H] | 4.397
- 2-oxopropyl: CC(=O)CCC(=N)OCOC(F)(F)F | CC(=O)CCC(=N)O[CH]OC(F)(F)F + [H] | 4.423

- phenyl: CC(=O)NC1CN(c2ccccc2)CCO1 | CC(=O)NC1CN(c2ccccc2)[CH]CO1 + [H] | 3.973
- H: CC(=O)NC1CNCCO1 | CC(=O)NC1CN[CH]CO1 + [H] | 4.016
- aminomethyl: CC(=O)NC1CN(CN)CCO1 | CC(=O)NC1CN(CN)[CH]CO1 + [H] | 4.020
- methyl: CC(=O)NC1CN(C)CCO1 | CC(=O)NC1CN(C)[CH]CO1 + [H] | 4.032
- isopropyl: CC(=O)NC1CN(C(C)C)CCO1 | CC(=O)NC1CN(C(C)C)[CH]CO1 + [H] | 4.055
- dimethylamino: CC(=O)NC1CN(N(C)C)CCO1 | CC(=O)NC1CN(N(C)C)[CH]CO1 + [H] | 4.063
- hydroxymethyl: CC(=O)NC1CN(CO)CCO1 | CC(=O)NC1CN(CO)[CH]CO1 + [H] | 4.068
- amino: CC(=O)NC1CN(N)CCO1 | CC(=O)NC1CN(N)[CH]CO1 + [H] | 4.087
- carboxy: CC(=O)NC1CN(C(=O)O)CCO1 | CC(=O)NC1CN(C(=O)O)[CH]CO1 + [H] | 4.096
- methylthio: CSN1CCOC(NC(C)=O)C1 | CSN1[CH]COC(NC(C)=O)C1 + [H] | 4.098
- cyclopropyl: CC(=O)NC1CN(C2CC2)CCO1 | CC(=O)NC1CN(C2CC2)[CH]CO1 + [H] | 4.099
- nitro: CC(=O)NC1CN([N+](=O)[O-])CCO1 | CC(=O)NC1CN([N+](=O)[O-])[CH]CO1 + [H] | 4.101
- methoxycarbonyl: COC(=O)N1CCOC(NC(C)=O)C1 | COC(=O)N1[CH]COC(NC(C)=O)C1 + [H] | 4.103
- mercapto: CC(=O)NC1CN(S)CCO1 | CC(=O)NC1CN(S)[CH]CO1 + [H] | 4.106
- ethynyl: C#CN1CCOC(NC(C)=O)C1 | C#CN1[CH]COC(NC(C)=O)C1 + [H] | 4.109
- methoxy: CON1CCOC(NC(C)=O)C1 | CON1[CH]COC(NC(C)=O)C1 + [H] | 4.163
- methylsulfonyl: CC(=O)NC1CN(S(C)(=O)=O)CCO1 | CC(=O)NC1CN(S(C)(=O)=O)[CH]CO1 + [H] | 4.173
- trifluoromethyl: CC(=O)NC1CN(C(F)(F)F)CCO1 | CC(=O)NC1CN(C(F)(F)F)[CH]CO1 + [H] | 4.177
- hydroxy: CC(=O)NC1CN(O)CCO1 | CC(=O)NC1CN(O)[CH]CO1 + [H] | 4.182
- acetoxy: CC(=O)NC1CN(OC(C)=O)CCO1 | CC(=O)NC1CN(OC(C)=O)[CH]CO1 + [H] | 4.214

- H: ethylbenzene (CCc1ccccc1) | CCc1[c]cccc1 + [H] | 4.877
- dimethylphosphino: CCc1cccc(P(C)C)c1 | CCc1[c]ccc(P(C)C)c1 + [H] | 4.880
- carboxy: CCc1cccc(C(=O)O)c1 | CCc1[c]ccc(C(=O)O)c1 + [H] | 4.883
- acetyl: CCc1cccc(C(C)=O)c1 | CCc1[c]ccc(C(C)=O)c1 + [H] | 4.885
- formyl: CCc1cccc(C=O)c1 | CCc1[c]ccc(C=O)c1 + [H] | 4.886
- vinyl: C=Cc1cccc(CC)c1 | C=Cc1cc[c]c(CC)c1 + [H] | 4.891
- tert-butyl: CCc1cccc(C(C)(C)C)c1 | CCc1[c]ccc(C(C)(C)C)c1 + [H] | 4.891
- chloromethyl: CCc1cccc(CCl)c1 | CCc1[c]ccc(CCl)c1 + [H] | 4.892
- methylsulfinyl: CCc1cccc(S(C)=O)c1 | CCc1[c]ccc(S(C)=O)c1 + [H] | 4.898
- acetoxy: CCc1cccc(OC(C)=O)c1 | CCc1[c]ccc(OC(C)=O)c1 + [H] | 4.910
- acetamido: CCc1cccc(NC(C)=O)c1 | CCc1[c]ccc(NC(C)=O)c1 + [H] | 4.914
- fluoro: CCc1cccc(F)c1 | CCc1[c]ccc(F)c1 + [H] | 4.923
- amino: CCc1cccc(N)c1 | CCc1[c]ccc(N)c1 + [H] | 4.923
- hydroxy: CCc1cccc(O)c1 | CCc1[c]ccc(O)c1 + [H] | 4.925